# Calculated bond strengths (isolated molecules, 298.15 K, ±2 kJ/mol)

## C#Cc1ccc(-c2ccccc2)o1

{"bond": "C-H", "radicals_formed": "C#Cc1ccc(-c2[c]cccc2)o1 + [H]", "bond_dissociation_enthalpy_kj_per_mol": 472}
{"bond": "C-H", "radicals_formed": "C#Cc1ccc(-c2c[c]ccc2)o1 + [H]", "bond_dissociation_enthalpy_kj_per_mol": 472}
{"bond": "C-H", "radicals_formed": "C#Cc1ccc(-c2cc[c]cc2)o1 + [H]", "bond_dissociation_enthalpy_kj_per_mol": 473}
{"bond": "C-H", "radicals_formed": "C#Cc1c[c]c(-c2ccccc2)o1 + [H]", "bond_dissociation_enthalpy_kj_per_mol": 501}
{"bond": "C-H", "radicals_formed": "C#Cc1[c]cc(-c2ccccc2)o1 + [H]", "bond_dissociation_enthalpy_kj_per_mol": 504}
{"bond": "C-H", "radicals_formed": "[C]#Cc1ccc(-c2ccccc2)o1 + [H]", "bond_dissociation_enthalpy_kj_per_mol": 510}
{"bond": "C-C", "radicals_formed": "C#Cc1cc[c]o1 + [c]1ccccc1", "bond_dissociation_enthalpy_kj_per_mol": 535}
{"bond": "C-C", "radicals_formed": "[C]#C + [c]1ccc(-c2ccccc2)o1", "bond_dissociation_enthalpy_kj_per_mol": 615}

## C#Cc1ccc(C#C)o1

{"bond": "C-H", "radicals_formed": "C#Cc1[c]cc(C#C)o1 + [H]", "bond_dissociation_enthalpy_kj_per_mol": 505}
{"bond": "C-H", "radicals_formed": "[C]#Cc1ccc(C#C)o1 + [H]", "bond_dissociation_enthalpy_kj_per_mol": 522}
{"bond": "C-C", "radicals_formed": "[C]#C + C#Cc1cc[c]o1", "bond_dissociation_enthalpy_kj_per_mol": 612}

## C#Cc1ccc(C#N)o1

{"bond": "C-H", "radicals_formed": "C#Cc1c[c]c(C#N)o1 + [H]", "bond_dissociation_enthalpy_kj_per_mol": 507}
{"bond": "C-H", "radicals_formed": "C#Cc1[c]cc(C#N)o1 + [H]", "bond_dissociation_enthalpy_kj_per_mol": 507}
{"bond": "C-H", "radicals_formed": "[C]#Cc1ccc(C#N)o1 + [H]", "bond_dissociation_enthalpy_kj_per_mol": 538}
{"bond": "C-C", "radicals_formed": "C#Cc1cc[c]o1 + [C]#N", "bond_dissociation_enthalpy_kj_per_mol": 577}
{"bond": "C-C", "radicals_formed": "[C]#C + N#Cc1cc[c]o1", "bond_dissociation_enthalpy_kj_per_mol": 613}

## C#Cc1ccc(C(C)(C)C)o1

{"bond": "C-C", "radicals_formed": "C#Cc1ccc([C](C)C)o1 + [CH3]", "bond_dissociation_enthalpy_kj_per_mol": 302}
{"bond": "C-H", "radicals_formed": "C#Cc1ccc(C([CH2])(C)C)o1 + [H]", "bond_dissociation_enthalpy_kj_per_mol": 430}
{"bond": "C-C", "radicals_formed": "C#Cc1cc[c]o1 + C[C](C)C", "bond_dissociation_enthalpy_kj_per_mol": 461}
{"bond": "C-H", "radicals_formed": "C#Cc1c[c]c(C(C)(C)C)o1 + [H]", "bond_dissociation_enthalpy_kj_per_mol": 501}
{"bond": "C-H", "radicals_formed": "C#Cc1[c]cc(C(C)(C)C)o1 + [H]", "bond_dissociation_enthalpy_kj_per_mol": 503}
{"bond": "C-H", "radicals_formed": "[C]#Cc1ccc(C(C)(C)C)o1 + [H]", "bond_dissociation_enthalpy_kj_per_mol": 514}
{"bond": "C-C", "radicals_formed": "[C]#C + CC(C)(C)c1cc[c]o1", "bond_dissociation_enthalpy_kj_per_mol": 614}

## C#Cc1ccc(C2CC2)o1

{"bond": "C-H", "radicals_formed": "C#Cc1ccc([C]2CC2)o1 + [H]", "bond_dissociation_enthalpy_kj_per_mol": 396}
{"bond": "C-H", "radicals_formed": "C#Cc1ccc(C2[CH]C2)o1 + [H]", "bond_dissociation_enthalpy_kj_per_mol": 455}
{"bond": "C-H", "radicals_formed": "C#Cc1c[c]c(C2CC2)o1 + [H]", "bond_dissociation_enthalpy_kj_per_mol": 502}
{"bond": "C-H", "radicals_formed": "C#Cc1[c]cc(C2CC2)o1 + [H]", "bond_dissociation_enthalpy_kj_per_mol": 503}
{"bond": "C-C", "radicals_formed": "C#Cc1cc[c]o1 + [CH]1CC1", "bond_dissociation_enthalpy_kj_per_mol": 509}
{"bond": "C-H", "radicals_formed": "[C]#Cc1ccc(C2CC2)o1 + [H]", "bond_dissociation_enthalpy_kj_per_mol": 512}
{"bond": "C-C", "radicals_formed": "[C]#C + [c]1ccc(C2CC2)o1", "bond_dissociation_enthalpy_kj_per_mol": 613}

## C#Cc1ccc(C=C)o1

{"bond": "C-H", "radicals_formed": "C#Cc1ccc([C]=C)o1 + [H]", "bond_dissociation_enthalpy_kj_per_mol": 433}
{"bond": "C-H", "radicals_formed": "[CH]=Cc1ccc(C#C)o1 + [H]", "bond_dissociation_enthalpy_kj_per_mol": 473}
{"bond": "C-H", "radicals_formed": "C#Cc1c[c]c(C=C)o1 + [H]", "bond_dissociation_enthalpy_kj_per_mol": 503}
{"bond": "C-H", "radicals_formed": "C#Cc1[c]cc(C=C)o1 + [H]", "bond_dissociation_enthalpy_kj_per_mol": 504}
{"bond": "C-H", "radicals_formed": "[C]#Cc1ccc(C=C)o1 + [H]", "bond_dissociation_enthalpy_kj_per_mol": 512}
{"bond": "C-C", "radicals_formed": "C#Cc1cc[c]o1 + [CH]=C", "bond_dissociation_enthalpy_kj_per_mol": 529}
{"bond": "C-C", "radicals_formed": "[C]#C + C=Cc1cc[c]o1", "bond_dissociation_enthalpy_kj_per_mol": 614}

## C#Cc1ccc(F)o1

{"bond": "C-H", "radicals_formed": "C#Cc1[c]cc(F)o1 + [H]", "bond_dissociation_enthalpy_kj_per_mol": 504}
{"bond": "C-H", "radicals_formed": "C#Cc1c[c]c(F)o1 + [H]", "bond_dissociation_enthalpy_kj_per_mol": 511}
{"bond": "C-H", "radicals_formed": "[C]#Cc1ccc(F)o1 + [H]", "bond_dissociation_enthalpy_kj_per_mol": 520}
{"bond": "C-F", "radicals_formed": "C#Cc1cc[c]o1 + [F]", "bond_dissociation_enthalpy_kj_per_mol": 546}
{"bond": "C-C", "radicals_formed": "[C]#C + Fc1cc[c]o1", "bond_dissociation_enthalpy_kj_per_mol": 618}

## C#Cc1ccc(N)o1

{"bond": "N-H", "radicals_formed": "C#Cc1ccc([NH])o1 + [H]", "bond_dissociation_enthalpy_kj_per_mol": 326}
{"bond": "C-N", "radicals_formed": "C#Cc1cc[c]o1 + [NH2]", "bond_dissociation_enthalpy_kj_per_mol": 468}
{"bond": "C-H", "radicals_formed": "[C]#Cc1ccc(N)o1 + [H]", "bond_dissociation_enthalpy_kj_per_mol": 492}
{"bond": "C-H", "radicals_formed": "C#Cc1[c]cc(N)o1 + [H]", "bond_dissociation_enthalpy_kj_per_mol": 502}
{"bond": "C-H", "radicals_formed": "C#Cc1c[c]c(N)o1 + [H]", "bond_dissociation_enthalpy_kj_per_mol": 506}
{"bond": "C-C", "radicals_formed": "[C]#C + Nc1cc[c]o1", "bond_dissociation_enthalpy_kj_per_mol": 620}